Computed isomers (isolated molecules, 298.15 K):

C8H10S (±0.19 kcal/mol)

isomer,relative enthalpy (kcal/mol)
CS[C@@H]1[C@@H]2C=CC=C[C@@H]21,1.6
CS[C@H]1[C@@H]2C=CC=C[C@@H]21,0.0

C15H23NO4S2 (±0.9 kcal/mol)

isomer,relative enthalpy (kcal/mol)
CS[C@@H](O[C@H]1CC[C@@H](C(C)C)CS1)c1c(CO)noc1C=O,60.0
C#C[C@@]1(S(C)(=O)=O)CCSC[C@@H]1C[C@H]1CCC[C@H]([N+](=O)[O-])C1,109.8
CS(=O)(=O)c1ccc(S(=O)(=O)NC2CCCCCCC2)cc1,32.6
O=C(N[C@@H]1COC[C@H]2CCCSC[C@@H]21)OC(=O)[C@@H]1CCSC1,0.0